Isomers (computed, gas phase, 298.15 K)

C15H26N2OS (±0.3 kcal/mol)

isomer                                                                enthalpy above the lowest of these (kcal/mol)
CN[C@@]1(C)[C@@H]2[C@@H](S[C@@H]2C[C@@H]2C[C@H]3CCNC[C@H]32)[C@@H]1O  0.0
CN[C@@]1(C)[C@@H]2[C@@H](S[C@H]2C[C@H]2C[C@H]3CCNC[C@@H]32)[C@@H]1O   1.7
CN[C@@]1(C)[C@@H]2[C@H](S[C@@H]2C[C@H]2C[C@H]3CCNC[C@@H]32)[C@H]1O    37.1

C18H17NO2S (±0.3 kcal/mol)

isomer                                   enthalpy above the lowest of these (kcal/mol)
O=C(O[C@@H]1CCCS1)c1cccnc1/C=C/c1ccccc1  0.0
O=C(O[C@@H]1CCCS1)c1cccnc1/C=C\c1ccccc1  4.2

C12H17NO (±0.6 kcal/mol)

isomer                           enthalpy above the lowest of these (kcal/mol)
OCCCCc1ccc2c(n1)CCC2             0.0
c1nc2c(o1)CC[C@@H]1CCCCC[C@H]21  4.1
COCN(C)c1ccc2c(c1C)CC2           46.2
C=C(N(O)c1ccccc1)C(C)(C)C        52.6